## Acidities, computed (isolated molecules, 298.15 K, from a machine-learned potential, ±0.5 kcal/mol)

### NCN(C=O)CC(N)=O

| ion formed | atom | deprotonation enthalpy (kcal/mol) |
| --- | --- | --- |
| [NH-]C(=O)CN(C=O)CN | N | 351.8 |
| NCN(C=O)[CH-]C(N)=O | C | 365.0 |

### O=CN(CO)CBr

| ion formed | atom | deprotonation enthalpy (kcal/mol) |
| --- | --- | --- |
| O=CN(C[O-])CBr | O | 349.9 |

### O=CN(CO)CC(F)F

| ion formed | atom | deprotonation enthalpy (kcal/mol) |
| --- | --- | --- |
| O=CN(C[O-])CC(F)F | O | 351.9 |